Tautomers, calculated (isolated molecules, 298.15 K, ±0.4 kcal/mol)

| tautomer A | tautomer B | ΔH (A to B) (kcal/mol) | ΔG (A to B) (kcal/mol) |
| --- | --- | --- | --- |
| C#CCC#CC=C(O)O | C#CCC#CCC(=O)O | -15.7 | -16.0 |
| C#CCC#CC=CO | C#CCC#CCC=O | -0.9 | -1.7 |
| C=CCC#CCC(=C)O | C=CCC#CCC(C)=O | -11.9 | -12.2 |
| C=CCC#CC=C(C)O | C=CCC#CCC(C)=O | -2.5 | -3.1 |
| CC(O)=CC#CCBr | CC(=O)CC#CCBr | -2.5 | -3.0 |
| C=C(O)CC#CCBr | CC(=O)CC#CCBr | -11.2 | -11.8 |
| CC(O)=CC#CCC#N | CC(=O)CC#CCC#N | -2.6 | -3.2 |
| C=C(O)CC#CCC#N | CC(=O)CC#CCC#N | -10.9 | -11.5 |
| C=C(O)CC#CCF | CC(=O)CC#CCF | -11.1 | -11.6 |
| CC(O)=CC#CCF | CC(=O)CC#CCF | -2.1 | -2.8 |